Binding of pairs of molecules (calculated, gas phase, best geometry found, against the relaxed molecules far apart, ±0.4 kJ/mol)

pair: interaction energy (kJ/mol), closest contact
CSSCCF with C#C: -5, F···H 2.36 Å
C[C@@H]1CCO1 with CC: -8, H···H 2.45 Å
CC=O with CC(C)C: -9, H···H 2.48 Å
C#CC[C@@H](C)O with C=O: -9, H···O 2.62 Å
NC/C=C/P with CC: -10, H···H 2.49 Å
CC(C)=O with O=CC=O: -22, O···C 2.74 Å
CBNC(C)=O with CN: -23, O···H 2.24 Å
CSCC1CC1 with ClC(Cl)Cl: -25, S···H 2.62 Å
S[C@@H]1CCO1 with Cl: -31, O···H 1.75 Å
[Cl-] with C1CCOC1: -46, Cl···H 2.89 Å
[Cl-] with CNC: -48, Cl···H 2.27 Å
CN(C)C=N with O=c1cccc[nH]1: -54, N···H 1.88 Å